## Calculated electron affinities of radicals (isolated molecules, 298.15 K, ±0.5 kcal/mol)

radical	anion	electron affinity (kcal/mol)
[O]OCCC1CCC1	[O-]OCCC1CCC1	31.3
CC(=O)CCC[CH]C#N	CC(=O)CCC[CH-]C#N	38.2
C[CH]C(=O)N(C)CC=O	C[CH-]C(=O)N(C)CC=O	38.5
CCC(=O)N(C)[CH]C=O	CCC(=O)N(C)[CH-]C=O	47.5
COC(O)[CH]S(C)=O	COC(O)[CH-]S(C)=O	48.0
CC(=O)[CH]CCCC#N	CC(=O)[CH-]CCCC#N	49.0
[CH2]S(=O)CC(O)OC	[CH2-]S(=O)CC(O)OC	50.2
[CH2]C(=O)CCCCC#N	[CH2-]C(=O)CCCCC#N	52.7
CN(C)COC[O]	CN(C)COC[O-]	55.0
CS(=O)[CH]OS(C)(=O)=O	CS(=O)[CH-]OS(C)(=O)=O	55.7
[N-]=[N+]=NC(=O)[CH]Cl	[N-]=[N+]=NC(=O)[CH-]Cl	55.8
[CH2]S(=O)COS(C)(=O)=O	[CH2-]S(=O)COS(C)(=O)=O	57.9
[O]CCC1(CCO)CC1	[O-]CCC1(CCO)CC1	61.6
[CH2]S(=O)(=O)OCS(C)=O	[CH2-]S(=O)(=O)OCS(C)=O	66.4
COC([O])CS(C)=O	COC([O-])CS(C)=O	68.2